Acidities (computed, isolated molecules, 298.15 K, from a machine-learned potential, ±2 kJ/mol):

**O=Cc1ccc(C(=O)O)s1**

| ion formed | atom | deprotonation enthalpy (kJ/mol) |
| --- | --- | --- |
| O=Cc1ccc(C(=O)[O-])s1 | O | 1377.5 |

**CC1CCC(=O)C(Cc2ccccc2)C1**

| ion formed | atom | deprotonation enthalpy (kJ/mol) |
| --- | --- | --- |
| CC1CCC(=O)[C-](Cc2ccccc2)C1 | C | 1507.3 |
| CC1C[CH-]C(=O)C(Cc2ccccc2)C1 | C | 1516.2 |

**CC#CC(N)C(=O)NCCC(C)=O**

| ion formed | atom | deprotonation enthalpy (kJ/mol) |
| --- | --- | --- |
| CC#CC(N)C(=O)NC[CH-]C(C)=O | C | 1461.5 |
| [CH2-]C(=O)CCNC(=O)C(N)C#CC | C | 1463.5 |
| CC#CC(N)C(=O)[N-]CCC(C)=O | N | 1470.0 |
| CC#C[C-](N)C(=O)NCCC(C)=O | C | 1496.1 |

**CC(=O)OC(CC=O)COc1ccccc1**

| ion formed | atom | deprotonation enthalpy (kJ/mol) |
| --- | --- | --- |
| CC(=O)OC([CH-]C=O)COc1ccccc1 | C | 1456.5 |
| [CH2-]C(=O)OC(CC=O)COc1ccccc1 | C | 1499.0 |

**O=[N+]([O-])c1ccc2cccc(O)c2c1**

| ion formed | atom | deprotonation enthalpy (kJ/mol) |
| --- | --- | --- |
| O=[N+]([O-])c1ccc2cccc([O-])c2c1 | O | 1378.2 |

**COC(C)=NCC(=O)O**

| ion formed | atom | deprotonation enthalpy (kJ/mol) |
| --- | --- | --- |
| COC(C)=NCC(=O)[O-] | O | 1432.0 |
| COC(C)=N[CH-]C(=O)O | C | 1500.2 |

**OCc1ccc(O)s1**

| ion formed | atom | deprotonation enthalpy (kJ/mol) |
| --- | --- | --- |
| [O-]c1ccc(CO)s1 | O | 1389.9 |
| [O-]Cc1ccc(O)s1 | O | 1533.6 |

**CC(N)C(=O)OCN**

| ion formed | atom | deprotonation enthalpy (kJ/mol) |
| --- | --- | --- |
| C[C-](N)C(=O)OCN | C | 1544.1 |
| CC([NH-])C(=O)OCN | N | 1618.5 |